Conformers (computed, isolated molecules, atoms numbered as in the SMILES, hydrogens last, from a machine-learned potential, ±0.4 kJ/mol)

CC(=O)N[C@H](C)c1cnc(OC(=O)[C@@]23CC[C@H]2CCNC3)o1

{"conformer": "1", "shape": "C1-C2-N4-C5 -176°; C2-N4-C5-C6 -83°; N4-C5-C7-C8 118°; N9-C10-O11-C12 -107°; C10-O11-C12-O13 -1°; C12 on C14 axial; C15 on C14 equatorial; C16 on C17 equatorial", "energy_above_the_lowest_kj_per_mol": 0.0}
{"conformer": "2", "shape": "C1-C2-N4-C5 -179°; C2-N4-C5-C6 -83°; N4-C5-C7-C8 118°; N9-C10-O11-C12 -99°; C10-O11-C12-O13 -3°; C12 on C14 axial; C15 on C14 equatorial; C16 on C17 equatorial", "energy_above_the_lowest_kj_per_mol": 2.6}
{"conformer": "3", "shape": "C1-C2-N4-C5 -178°; C2-N4-C5-C6 -84°; N4-C5-C7-C8 -115°; N9-C10-O11-C12 104°; C10-O11-C12-O13 2°; C12 on C14 axial; C15 on C14 equatorial; C16 on C17 equatorial", "energy_above_the_lowest_kj_per_mol": 4.5}
{"conformer": "4", "shape": "C1-C2-N4-C5 -180°; C2-N4-C5-C6 -82°; N4-C5-C7-C8 -115°; N9-C10-O11-C12 105°; C10-O11-C12-O13 2°; C12 on C14 axial; C15 on C14 equatorial; C16 on C17 equatorial", "energy_above_the_lowest_kj_per_mol": 5.4}
{"conformer": "5", "shape": "C1-C2-N4-C5 177°; C2-N4-C5-C6 -100°; N4-C5-C7-C8 -10°; N9-C10-O11-C12 -102°; C10-O11-C12-O13 0°; C12 on C14 axial; C15 on C14 equatorial; C16 on C17 equatorial", "energy_above_the_lowest_kj_per_mol": 10.9}

CC(=O)N[C@H](C)c1cnc(OC(=O)[C@@]23CC[C@@H]2CCNC3)o1

{"conformer": "1", "shape": "C1-C2-N4-C5 179°; C2-N4-C5-C6 -84°; N4-C5-C7-C8 -117°; N9-C10-O11-C12 -97°; C10-O11-C12-O13 -3°; C12 on C14 axial; C15 on C14 axial; C16 on C17 axial", "energy_above_the_lowest_kj_per_mol": 0.0}
{"conformer": "2", "shape": "C1-C2-N4-C5 178°; C2-N4-C5-C6 -81°; N4-C5-C7-C8 120°; N9-C10-O11-C12 104°; C10-O11-C12-O13 -1°; C12 on C14 axial; C15 on C14 axial; C16 on C17 axial", "energy_above_the_lowest_kj_per_mol": 0.2}
{"conformer": "3", "shape": "C1-C2-N4-C5 179°; C2-N4-C5-C6 -83°; N4-C5-C7-C8 114°; N9-C10-O11-C12 96°; C10-O11-C12-O13 1°; C12 on C14 axial; C15 on C14 axial; C16 on C17 axial", "energy_above_the_lowest_kj_per_mol": 0.3}
{"conformer": "4", "shape": "C1-C2-N4-C5 175°; C2-N4-C5-C6 -81°; N4-C5-C7-C8 -123°; N9-C10-O11-C12 -105°; C10-O11-C12-O13 -3°; C12 on C14 axial; C15 on C14 axial; C16 on C17 axial", "energy_above_the_lowest_kj_per_mol": 0.3}
{"conformer": "5", "shape": "C1-C2-N4-C5 173°; C2-N4-C5-C6 -92°; N4-C5-C7-C8 -12°; N9-C10-O11-C12 -102°; C10-O11-C12-O13 -3°", "energy_above_the_lowest_kj_per_mol": 3.4}

CC(=O)N[C@H](C)c1conn1

{"conformer": "1", "shape": "C1-C2-N4-C5 -175°; C2-N4-C5-C6 -164°; N4-C5-C7-C8 -84°", "energy_above_the_lowest_kj_per_mol": 0.0}
{"conformer": "2", "shape": "C1-C2-N4-C5 175°; C2-N4-C5-C6 -82°; N4-C5-C7-C8 -128°", "energy_above_the_lowest_kj_per_mol": 4.5}
{"conformer": "3", "shape": "C1-C2-N4-C5 175°; C2-N4-C5-C6 66°; N4-C5-C7-C8 75°", "energy_above_the_lowest_kj_per_mol": 6.6}
{"conformer": "4", "shape": "C1-C2-N4-C5 -179°; C2-N4-C5-C6 64°; N4-C5-C7-C8 68°", "energy_above_the_lowest_kj_per_mol": 6.8}
{"conformer": "5", "shape": "C1-C2-N4-C5 13°; C2-N4-C5-C6 -158°; N4-C5-C7-C8 1°", "energy_above_the_lowest_kj_per_mol": 15.6}